Electron affinities of radicals (computed, isolated molecules, 298.15 K, ±0.02 eV)

radical: anion, electron affinity (eV)
COCCC([O])(OC)c1ccc(C#N)cc1: COCCC([O-])(OC)c1ccc(C#N)cc1, 3.254
[CH2]C(=O)N1CCCSC1: [CH2-]C(=O)N1CCCSC1, 1.763
[O]CC#CCS: [O-]CC#CCS, 2.205
OCC#CC[S]: OCC#CC[S-], 2.430
[C]#CCC1C=CC=CC1=O: [C-]#CCC1C=CC=CC1=O, 3.211
C#CC[C]1C=CC=CC1=O: C#CC[c-]1ccccc1=O, 2.416
[C]#CC=CC1CC1OC(C)=O: [C-]#CC=CC1CC1OC(C)=O, 3.236
C#CC=CC1CC1OC([CH2])=O: C#CC=CC1CC1OC([CH2-])=O, 1.997
C=C[CH]C(=O)c1cc2c(c(S(N)(=O)=O)c1)CC2CCO: C=C[CH-]C(=O)c1cc2c(c(S(N)(=O)=O)c1)CC2CCO, 2.264
C=CCC(=O)c1cc2c(c(S([NH])(=O)=O)c1)CC2CCO: C=CCC(=O)c1cc2c(c(S([NH-])(=O)=O)c1)CC2CCO, 3.666
C=CCC(=O)c1cc2c(c(S(N)(=O)=O)c1)CC2CC[O]: C=CCC(=O)c1cc2c(c(S(N)(=O)=O)c1)CC2CC[O-], 2.679
COC(=O)[CH]C=CCl: COC(=O)[CH-]C=CCl, 1.984